## Heats of reaction, calculated (isolated molecules, 298.15 K, ±3 kJ/mol)

reaction: ΔH (kJ/mol) | Gibbs energy of reaction (kJ/mol)
Fc1coc(C2CC2)n1 + O[N+](=O)[O-] (nitric acid) → O=[N+]([O-])c1oc(C2CC2)nc1F + O (water): -90.6 | -85.0
Fc1coc(C2CC2)n1 + [H][H] (hydrogen) → CC(C)c1nc(F)co1: -152.0 | -118.8
Fc1coc(C2CC2)n1 + ClCl (chlorine) → Fc1coc(C2(Cl)CC2)n1 + Cl (hydrogen chloride): -104.6 | -100.9
Fc1coc(C2CC2)n1 + ClCl (chlorine) → Fc1coc(C2CC2Cl)n1 + Cl (hydrogen chloride): -113.8 | -111.7
Fc1coc(C2CC2)n1 + ClCl (chlorine) → Fc1nc(C2CC2)oc1Cl + Cl (hydrogen chloride): -100.1 | -98.1
Fc1coc(C2CC2)n1 + [H][H] (hydrogen) → CCCc1nc(F)co1: -147.9 | -115.5
Fc1coc(Cl)n1 + ClCl (chlorine) → Fc1nc(Cl)oc1Cl + Cl (hydrogen chloride): -97.3 | -95.9
Fc1coc(Cl)n1 + O[N+](=O)[O-] (nitric acid) → O=[N+]([O-])c1oc(Cl)nc1F + O (water): -79.3 | -74.4
Fc1coc(S)n1 + ClCl (chlorine) → Fc1nc(S)oc1Cl + Cl (hydrogen chloride): -98.3 | -96.9
Fc1coc(S)n1 + O[N+](=O)[O-] (nitric acid) → O=[N+]([O-])c1oc(S)nc1F + O (water): -85.0 | -79.7